**Effects of one substituent (computed, gas phase, 298.15 K, from a machine-learned potential, ±3 kJ/mol)**

Bond dissociation enthalpy:

substituent: molecule | product | bond dissociation enthalpy (kJ/mol)
- formyl: CC(=O)OCNS(=O)(=O)c1cccc(C=O)c1 | CC(=O)OC[NH] + O=Cc1cccc([S](=O)=O)c1 | 326
- H: CC(=O)OCNS(=O)(=O)c1ccccc1 | CC(=O)OC[NH] + O=[S](=O)c1ccccc1 | 327
- acetyl: CC(=O)OCNS(=O)(=O)c1cccc(C(C)=O)c1 | CC(=O)OC[NH] + CC(=O)c1cccc([S](=O)=O)c1 | 330
- methylthio: CSc1cccc(S(=O)(=O)NCOC(C)=O)c1 | CSc1cccc([S](=O)=O)c1 + CC(=O)OC[NH] | 331
- carbamoyl: CC(=O)OCNS(=O)(=O)c1cccc(C(N)=O)c1 | CC(=O)OC[NH] + NC(=O)c1cccc([S](=O)=O)c1 | 331

Cleavage of the disulfide with hydrogen with [H][H]:

substituent: molecule | product | reaction enthalpy (kJ/mol)
- H: CSSCC(C)C | CC(C)CS + CS | -17
- methylsulfonyl: CC(C)CSSCS(C)(=O)=O | CC(C)CS + CS(=O)(=O)CS | -17
- propynyl: CC#CCSSCC(C)C | CC#CCS + CC(C)CS | -12
- 2-thienyl: CC(C)CSSCc1cccs1 | CC(C)CS + SCc1cccs1 | -8
- 4-nitrophenyl: CC(C)CSSCc1ccc([N+](=O)[O-])cc1 | CC(C)CS + O=[N+]([O-])c1ccc(CS)cc1 | -6

Proton affinity:

substituent: molecule | product | proton affinity (kJ/mol)
- fluoro: COc1ccc(F)nn1 | COc1ccc(F)n[nH+]1 | 897
- mercapto: COc1ccc(S)nn1 | COc1ccc(S)n[nH+]1 | 922
- acetoxy: COc1ccc(OC(C)=O)nn1 | COc1ccc(OC(C)=O)n[nH+]1 | 926
- cyclopropyl: COc1ccc(C2CC2)nn1 | COc1ccc(C2CC2)n[nH+]1 | 943
- tert-butyl: COc1ccc(C(C)(C)C)nn1 | COc1ccc(C(C)(C)C)n[nH+]1 | 948